Deprotonation enthalpy by substituent, computed (isolated molecules, 298.15 K, ±2 kJ/mol)

{"substituent": "nitro", "molecule": "C#CCCCCC[N+](=O)[O-]", "product": "C#CCCCC[CH-][N+](=O)[O-]", "deprotonation_enthalpy_kj_per_mol": 1478.7}
{"substituent": "formyl", "molecule": "C#CCCCCCC=O", "product": "C#CCCCC[CH-]C=O", "deprotonation_enthalpy_kj_per_mol": 1512.3}
{"substituent": "acetyl", "molecule": "C#CCCCCCC(C)=O", "product": "C#CCCCC[CH-]C(C)=O", "deprotonation_enthalpy_kj_per_mol": 1520.0}
{"substituent": "methylsulfonyl", "molecule": "C#CCCCCCS(C)(=O)=O", "product": "C#CCCCC[CH-]S(C)(=O)=O", "deprotonation_enthalpy_kj_per_mol": 1530.5}
{"substituent": "carboxy", "molecule": "C#CCCCCCC(=O)O", "product": "C#CCCCC[CH-]C(=O)O", "deprotonation_enthalpy_kj_per_mol": 1531.8}
{"substituent": "methoxycarbonyl", "molecule": "C#CCCCCCC(=O)OC", "product": "C#CCCCC[CH-]C(=O)OC", "deprotonation_enthalpy_kj_per_mol": 1542.4}
{"substituent": "cyano", "molecule": "C#CCCCCCC#N", "product": "C#CCCCC[CH-]C#N", "deprotonation_enthalpy_kj_per_mol": 1554.6}
{"substituent": "carbamoyl", "molecule": "C#CCCCCCC(N)=O", "product": "C#CCCCC[CH-]C(N)=O", "deprotonation_enthalpy_kj_per_mol": 1557.2}